Reaction thermochemistry, calculated (gas phase, 298.15 K, machine-learned potential, ±3 kJ/mol)

{"reaction": "O=C(COc1ccccc1)N=CF + O[N+](=O)[O-] ⇌ O=C(COc1ccccc1[N+](=O)[O-])N=CF + O", "type": "nitration of the aromatic ring with nitric acid", "reaction_enthalpy_kj_per_mol": -101.3, "gibbs_energy_of_reaction_kj_per_mol": -95.7}
{"reaction": "O=C(COc1ccccc1)N=CF + [H][H] ⇌ O=C(COc1ccccc1)NCF", "type": "hydrogenation of the C=N bond", "reaction_enthalpy_kj_per_mol": -138.9, "gibbs_energy_of_reaction_kj_per_mol": -102.3}
{"reaction": "O=C(C[SiH3])N=COC(F)(F)F + ClCl ⇌ O=C(N=COC(F)(F)F)C([SiH3])Cl + Cl", "type": "chlorination of a saturated carbon", "reaction_enthalpy_kj_per_mol": -97.6, "gibbs_energy_of_reaction_kj_per_mol": -94.3}
{"reaction": "O=C(C[SiH3])N=COC(F)(F)F + [H][H] ⇌ O=C(C[SiH3])NCOC(F)(F)F", "type": "hydrogenation of the C=N bond", "reaction_enthalpy_kj_per_mol": -132.9, "gibbs_energy_of_reaction_kj_per_mol": -96.6}
{"reaction": "O=C(O)C=NC(=O)CCO + ClCl ⇌ O=C(O)C=NC(=O)CC(O)Cl + Cl", "type": "chlorination of a saturated carbon", "reaction_enthalpy_kj_per_mol": -136.5, "gibbs_energy_of_reaction_kj_per_mol": -132.8}
{"reaction": "O=C(O)C=NC(=O)CCO + CN ⇌ CNC(=O)C=NC(=O)CCO + O", "type": "condensation of the acid with methylamine", "reaction_enthalpy_kj_per_mol": -47.4, "gibbs_energy_of_reaction_kj_per_mol": -46.2}
{"reaction": "O=C(O)CC(=O)N=CF + [H][H] ⇌ O=C(O)CC(=O)NCF", "type": "hydrogenation of the C=N bond", "reaction_enthalpy_kj_per_mol": -135.7, "gibbs_energy_of_reaction_kj_per_mol": -98.6}
{"reaction": "O=C(O)CC(=O)N=CF + CN ⇌ CNC(=O)CC(=O)N=CF + O", "type": "condensation of the acid with methylamine", "reaction_enthalpy_kj_per_mol": -31.8, "gibbs_energy_of_reaction_kj_per_mol": -28.4}
{"reaction": "O=C(O)CC(=O)N=COc1ccccc1 + CN ⇌ CNC(=O)CC(=O)N=COc1ccccc1 + O", "type": "condensation of the acid with methylamine", "reaction_enthalpy_kj_per_mol": -37.8, "gibbs_energy_of_reaction_kj_per_mol": -32.4}
{"reaction": "O=C(O)CC(=O)N=COc1ccccc1 + O[N+](=O)[O-] ⇌ O=C(O)CC(=O)N=COc1ccccc1[N+](=O)[O-] + O", "type": "nitration of the aromatic ring with nitric acid", "reaction_enthalpy_kj_per_mol": -111.8, "gibbs_energy_of_reaction_kj_per_mol": -100.5}
{"reaction": "O=C(O)CC(=O)N=Cc1ccc(F)cc1 ⇌ CC(=O)N=Cc1ccc(F)cc1 + O=C=O", "type": "loss of carbon dioxide", "reaction_enthalpy_kj_per_mol": -38.1, "gibbs_energy_of_reaction_kj_per_mol": -84.9}
{"reaction": "O=C(O)CC(=O)N=Cc1ccc(F)cc1 + C ⇌ CCC(=O)N=Cc1ccc(F)cc1 + O=CO", "type": "exchange of groups with methane", "reaction_enthalpy_kj_per_mol": 32.1, "gibbs_energy_of_reaction_kj_per_mol": 22.5}